**Computed bonds broken and formed (gas phase, 298.15 K, bond dissociation enthalpies in kJ/mol, ±2 kJ/mol)**

C1CNC2CCSC2C1 + chlorine (ClCl) -> ClC1CSC2CCCNC12 + hydrogen chloride (Cl)
Broken: C-H in C1CNC2CCSC2C1 412.1, Cl-Cl in chlorine (ClCl) 242.0
Formed: C-Cl in ClC1CSC2CCCNC12 356.3, H-Cl in hydrogen chloride (Cl) 431.1
ΔH = 654.1 - 787.4 = -133.3 kJ/mol